Relaxed molecules, calculated positions (Å). Atoms in the order of the SMILES, hydrogens last

C=C[C@H](N/C=C/C1CC1)OC(F)(F)F

26
C=C[C@H](N/C=C/C1CC1)OC(F)(F)F
C 1.612 -2.685 -2.517
C 1.163 -1.449 -2.718
C 0.772 -0.506 -1.622
N 0.525 -1.155 -0.397
C 0.320 -0.357 0.737
C -0.509 -0.649 1.740
C -0.653 0.188 2.953
C -0.461 1.675 2.885
C -1.840 1.108 3.082
O -0.443 0.198 -2.093
C -0.294 1.492 -2.365
F 0.631 1.717 -3.314
F -1.446 1.980 -2.789
F 0.093 2.210 -1.298
H 1.886 -3.311 -3.352
H 1.727 -3.088 -1.521
H 1.071 -1.046 -3.718
H 1.536 0.256 -1.468
H -0.129 -1.919 -0.485
H 0.935 0.533 0.765
H -1.115 -1.549 1.681
H -0.341 -0.281 3.878
H 0.013 2.162 3.724
H -0.242 2.113 1.923
H -2.301 1.211 4.052
H -2.513 1.154 2.239

Bonds of each atom but hydrogen, with their lengths:
C1: C2 1.330, H15 1.079, H16 1.081
C2: C1 1.330, C3 1.498, H17 1.082
C3: C2 1.498, N4 1.408, O10 1.481, H18 1.090
N4: C3 1.408, C5 1.402, H19 1.010
C5: N4 1.402, C6 1.334, H20 1.082
C6: C5 1.334, C7 1.481, H21 1.087
C7: C6 1.481, C8 1.501, C9 1.507, H22 1.083
C8: C7 1.501, C9 1.504, H23 1.080, H24 1.079
C9: C7 1.507, C8 1.504, H25 1.079, H26 1.080
O10: C3 1.481, C11 1.331
C11: O10 1.331, F12 1.344, F13 1.321, F14 1.343
F12: C11 1.344
F13: C11 1.321
F14: C11 1.343

Double bonds: C1=C2, C5=C6

Angles: C1–C2–C3 124°, C2–C3–N4 113°, C2–C3–O10 106°, N4–C3–O10 111°, C3–N4–C5 118°, N4–C5–C6 125°, C5–C6–C7 124°, C6–C7–C8 121°, C6–C7–C9 119°, C8–C7–C9 60°, C7–C8–C9 60°, C7–C9–C8 60°, C3–O10–C11 116°, O10–C11–F12 113°, O10–C11–F13 109°, O10–C11–F14 113°, F12–C11–F13 108°, F12–C11–F14 106°, F13–C11–F14 108°

CS(=O)(=O)C/C=C/c1ccc(C(F)(F)F)cc1

28
CS(=O)(=O)C/C=C/c1ccc(C(F)(F)F)cc1
C -0.702 1.691 -3.578
S 0.839 0.930 -3.981
O 1.481 1.721 -4.988
O 0.600 -0.467 -4.203
C 1.799 1.082 -2.483
C 1.241 0.260 -1.373
C 0.770 0.790 -0.239
C 0.197 0.036 0.883
C -0.222 -1.293 0.759
C -0.737 -1.977 1.849
C -0.846 -1.339 3.080
C -1.439 -2.051 4.259
F -2.720 -1.702 4.452
F -1.414 -3.379 4.110
F -0.787 -1.761 5.391
C -0.449 -0.014 3.219
C 0.064 0.665 2.123
H -0.537 2.746 -3.373
H -1.143 1.182 -2.726
H -1.326 1.570 -4.459
H 1.859 2.142 -2.240
H 2.785 0.737 -2.799
H 1.224 -0.809 -1.540
H 0.831 1.864 -0.099
H -0.157 -1.795 -0.196
H -1.056 -3.004 1.744
H -0.535 0.480 4.176
H 0.378 1.695 2.231

Bonds of each atom but hydrogen, with their lengths:
C1: S2 1.765, H18 1.087, H19 1.086, H20 1.086
S2: C1 1.765, O3 1.432, O4 1.435, C5 1.786
O3: S2 1.432
O4: S2 1.435
C5: S2 1.786, C6 1.490, H21 1.089, H22 1.091
C6: C5 1.490, C7 1.337, H23 1.082
C7: C6 1.337, C8 1.468, H24 1.085
C8: C7 1.468, C9 1.399, C17 1.397
C9: C8 1.399, C10 1.386, H25 1.081
C10: C9 1.386, C11 1.391, H26 1.081
C11: C10 1.391, C12 1.500, C16 1.390
C12: C11 1.500, F13 1.342, F14 1.337, F15 1.338
F13: C12 1.342
F14: C12 1.337
F15: C12 1.338
C16: C11 1.390, C17 1.388, H27 1.080
C17: C8 1.397, C16 1.388, H28 1.082

Double bonds: S2=O3, S2=O4, C6=C7
Aromatic bonds: C8:C9, C8:C17, C9:C10, C10:C11, C11:C16, C16:C17

Angles: C1–S2–O3 108°, C1–S2–O4 108°, C1–S2–C5 104°, O3–S2–O4 120°, O3–S2–C5 108°, O4–S2–C5 108°, S2–C5–C6 112°, C5–C6–C7 123°, C6–C7–C8 126°, C7–C8–C9 122°, C7–C8–C17 119°, C9–C8–C17 119°, C8–C9–C10 121°, C9–C10–C11 120°, C10–C11–C12 121°, C10–C11–C16 120°, C12–C11–C16 119°, C11–C12–F13 112°, C11–C12–F14 112°, C11–C12–F15 112°, F13–C12–F14 107°, F13–C12–F15 107°, F14–C12–F15 107°, C11–C16–C17 120°, C8–C17–C16 121°

O=C(O)CCc1cccc(Br)c1

21
O=C(O)CCc1cccc(Br)c1
O -2.579 0.574 1.057
C -1.652 0.580 1.825
O -1.425 1.595 2.681
C -0.639 -0.522 1.984
C -0.512 -1.380 0.727
C 0.171 -0.642 -0.394
C -0.560 0.019 -1.379
C 0.089 0.730 -2.383
C 1.478 0.791 -2.423
C 2.198 0.127 -1.441
Br 4.088 0.190 -1.477
C 1.566 -0.585 -0.432
H -2.134 2.235 2.538
H 0.316 -0.083 2.269
H -0.976 -1.127 2.829
H 0.060 -2.273 0.976
H -1.505 -1.697 0.413
H -1.640 -0.013 -1.346
H -0.487 1.240 -3.140
H 1.990 1.340 -3.199
H 2.156 -1.096 0.316

Bonds of each atom but hydrogen, with their lengths:
O1: C2 1.204
C2: O1 1.204, O3 1.347, C4 1.505
O3: C2 1.347, H13 0.966
C4: C2 1.505, C5 1.527, H14 1.089, H15 1.093
C5: C4 1.527, C6 1.506, H16 1.089, H17 1.089
C6: C5 1.506, C7 1.393, C12 1.397
C7: C6 1.393, C8 1.391, H18 1.081
C8: C7 1.391, C9 1.391, H19 1.079
C9: C8 1.391, C10 1.387, H20 1.080
C10: C9 1.387, Br11 1.891, C12 1.387
Br11: C10 1.891
C12: C6 1.397, C10 1.387, H21 1.081

Double bond: O1=C2
Aromatic bonds: C6:C7, C6:C12, C7:C8, C8:C9, C9:C10, C10:C12

Angles: O1–C2–O3 123°, O1–C2–C4 126°, O3–C2–C4 112°, C2–C4–C5 112°, C4–C5–C6 112°, C5–C6–C7 121°, C5–C6–C12 120°, C7–C6–C12 119°, C6–C7–C8 121°, C7–C8–C9 121°, C8–C9–C10 118°, C9–C10–Br11 119°, C9–C10–C12 122°, Br11–C10–C12 119°, C6–C12–C10 120°

CC(C)[C@H](C=O)/C=C/c1ccccc1

30
CC(C)[C@H](C=O)/C=C/c1ccccc1
C -2.190 -3.502 -0.089
C -1.821 -2.063 0.257
C -2.602 -1.093 -0.620
C -0.315 -1.838 0.102
C 0.513 -2.667 1.069
O 0.093 -3.154 2.090
C 0.101 -0.416 0.357
C 0.879 0.300 -0.462
C 1.328 1.681 -0.246
C 1.885 2.385 -1.317
C 2.307 3.701 -1.168
C 2.185 4.333 0.063
C 1.643 3.639 1.142
C 1.222 2.326 0.991
H -1.939 -3.716 -1.130
H -3.262 -3.659 0.031
H -1.672 -4.216 0.548
H -2.072 -1.883 1.305
H -2.391 -0.055 -0.367
H -2.344 -1.238 -1.672
H -3.674 -1.258 -0.514
H 0.001 -2.111 -0.911
H 1.581 -2.752 0.802
H -0.259 0.014 1.287
H 1.197 -0.153 -1.396
H 1.980 1.894 -2.277
H 2.730 4.229 -2.010
H 2.512 5.356 0.185
H 1.557 4.121 2.106
H 0.823 1.796 1.845

Bonds of each atom but hydrogen, with their lengths:
C1: C2 1.525, H15 1.092, H16 1.090, H17 1.088
C2: C1 1.525, C3 1.523, C4 1.531, H18 1.093
C3: C2 1.523, H19 1.089, H20 1.093, H21 1.090
C4: C2 1.531, C5 1.519, C7 1.503, H22 1.096
C5: C4 1.519, O6 1.207, H23 1.104
O6: C5 1.207
C7: C4 1.503, C8 1.337, H24 1.086
C8: C7 1.337, C9 1.468, H25 1.086
C9: C8 1.468, C10 1.397, C14 1.399
C10: C9 1.397, C11 1.390, H26 1.082
C11: C10 1.390, C12 1.389, H27 1.080
C12: C11 1.389, C13 1.393, H28 1.081
C13: C12 1.393, C14 1.387, H29 1.081
C14: C9 1.399, C13 1.387, H30 1.081

Double bonds: C5=O6, C7=C8
Aromatic bonds: C9:C10, C9:C14, C10:C11, C11:C12, C12:C13, C13:C14

Angles: C1–C2–C3 110°, C1–C2–C4 111°, C3–C2–C4 111°, C2–C4–C5 113°, C2–C4–C7 113°, C5–C4–C7 105°, C4–C5–O6 125°, C4–C7–C8 124°, C7–C8–C9 126°, C8–C9–C10 119°, C8–C9–C14 123°, C10–C9–C14 118°, C9–C10–C11 121°, C10–C11–C12 120°, C11–C12–C13 120°, C12–C13–C14 120°, C9–C14–C13 121°